Reaction enthalpies from bond strengths, calculated (gas phase, 298.15 K, bond dissociation enthalpies in kJ/mol, machine-learned potential, ±2 kJ/mol)

CCNC(=O)OCc1ccccc1 + C (methane) -> CCNC + O=COCc1ccccc1
Broken: N-C in CCNC(=O)OCc1ccccc1 425, C-H in C (methane) 438
Formed: N-C in CCNC 340, C-H in O=COCc1ccccc1 413
ΔH = 863 - 753 = 110 kJ/mol

CCc1cscc1OC + Br (hydrogen bromide) -> CBr (bromomethane) + CCc1cscc1O
Broken: C-O in CCc1cscc1OC 251, Br-H in Br (hydrogen bromide) 365
Formed: C-Br in CBr (bromomethane) 294, O-H in CCc1cscc1O 339
ΔH = 616 - 633 = -17 kJ/mol